Effects of one substituent (calculated, gas phase, 298.15 K, ±0.5 kcal/mol)

Bond dissociation enthalpy:

substituent: molecule; product; bond dissociation enthalpy (kcal/mol)
- hydroxy: CON1CCC(O)CC1=O; CON1CC[C](O)CC1=O + [H]; 95.0
- H: CON1CCCCC1=O; CON1CC[CH]CC1=O + [H]; 99.3
- chloro: CON1CCC(Cl)CC1=O; CON1CC[C](Cl)CC1=O + [H]; 96.7
- methoxycarbonyl: COC(=O)C1CCN(OC)C(=O)C1; COC(=O)[C]1CCN(OC)C(=O)C1 + [H]; 91.3
- acetoxy: CON1CCC(OC(C)=O)CC1=O; CON1CC[C](OC(C)=O)CC1=O + [H]; 100.0
- methylsulfonyl: CON1CCC(S(C)(=O)=O)CC1=O; CON1CC[C](S(C)(=O)=O)CC1=O + [H]; 98.4
- mercapto: CON1CCC(S)CC1=O; CON1CC[C](S)CC1=O + [H]; 93.1
- acetyl: CON1CCC(C(C)=O)CC1=O; CON1CC[C](C(C)=O)CC1=O + [H]; 89.0
- methyl: CON1CCC(C)CC1=O; CON1CC[C](C)CC1=O + [H]; 97.4
- benzyl: CON1CCC(Cc2ccccc2)CC1=O; CON1CC[C](Cc2ccccc2)CC1=O + [H]; 97.5
- hydroxymethyl: CON1CCC(CO)CC1=O; CON1CC[C](CO)CC1=O + [H]; 98.9
- isopropyl: CON1CCC(C(C)C)CC1=O; CON1CC[C](C(C)C)CC1=O + [H]; 97.3

- methoxy: COc1cc(O)on1; COc1[c]c(O)on1 + [H]; 123.7
- acetyl: CC(=O)c1cc(O)on1; CC(=O)c1[c]c(O)on1 + [H]; 124.2
- tert-butyl: CC(C)(C)c1cc(O)on1; CC(C)(C)c1[c]c(O)on1 + [H]; 122.1
- carboxy: O=C(O)c1cc(O)on1; O=C(O)c1[c]c(O)on1 + [H]; 124.6
- phenyl: Oc1cc(-c2ccccc2)no1; Oc1[c]c(-c2ccccc2)no1 + [H]; 122.1
- 2-hydroxyethyl: OCCc1cc(O)on1; OCCc1[c]c(O)on1 + [H]; 122.7
- vinyl: C=Cc1cc(O)on1; C=Cc1[c]c(O)on1 + [H]; 122.4
- cyano: N#Cc1cc(O)on1; N#Cc1[c]c(O)on1 + [H]; 124.3
- hydroxymethyl: OCc1cc(O)on1; OCc1[c]c(O)on1 + [H]; 122.9
- ethynyl: C#Cc1cc(O)on1; C#Cc1[c]c(O)on1 + [H]; 123.5
- amino: Nc1cc(O)on1; Nc1[c]c(O)on1 + [H]; 122.6
- methyl: Cc1cc(O)on1; Cc1[c]c(O)on1 + [H]; 123.1

Oxime formation with NO:

substituent: molecule; product; reaction enthalpy (kcal/mol)
- allyl: C=CCC(=O)CC(C)C; C=CCC(CC(C)C)=NO + O; -11.1
- H: CC(C)CC=O; CC(C)CC=NO + O; -12.9
- carboxymethyl: CC(C)CC(=O)CC(=O)O; CC(C)CC(CC(=O)O)=NO + O; -11.5
- vinyl: C=CC(=O)CC(C)C; C=CC(CC(C)C)=NO + O; -12.5
- hydroxymethyl: CC(C)CC(=O)CO; CC(C)CC(CO)=NO + O; -9.0
- 2-hydroxyethyl: CC(C)CC(=O)CCO; CC(C)CC(CCO)=NO + O; -10.0
- benzyl: CC(C)CC(=O)Cc1ccccc1; CC(C)CC(Cc1ccccc1)=NO + O; -10.5
- fluoromethyl: CC(C)CC(=O)CF; CC(C)CC(CF)=NO + O; -11.0